## Calculated bonds broken and formed (isolated molecules, 298.15 K, bond dissociation enthalpies in kJ/mol, machine-learned potential, ±2 kJ/mol)

O=S(=O)(NCCl)c1cccc(Br)c1 + methane, C → Cc1cccc(S(=O)(=O)NCCl)c1 + hydrogen bromide, Br: ΔH -21.1 kJ/mol
  broken: C-Br in O=S(=O)(NCCl)c1cccc(Br)c1 341.9, C-H in methane, C 438.0
  formed: C-C in Cc1cccc(S(=O)(=O)NCCl)c1 436.3, Br-H in hydrogen bromide, Br 364.7

COC(=O)C(O)CC(C)=O + hydrogen peroxide, OO → COC(=O)C(O)C(O)C(C)=O + water, O: ΔH -269.4 kJ/mol
  broken: C-H in COC(=O)C(O)CC(C)=O 401.6, O-O in hydrogen peroxide, OO 209.5
  formed: C-O in COC(=O)C(O)C(O)C(C)=O 384.1, H-O in water, O 496.4